# Proton affinities, calculated (isolated molecules, 298.15 K, ±2 kJ/mol)

## CC(=O)N=Cc1ccc(N)cc1

| ion formed | atom | proton affinity (kJ/mol) |
| --- | --- | --- |
| CC(=O)[NH+]=Cc1ccc(N)cc1 | N | 980 |
| CC(=[OH+])N=Cc1ccc(N)cc1 | O | 938 |
| CC(=O)N=Cc1ccc([NH3+])cc1 | N | 858 |

## CC(=O)Oc1cc(C(C)=O)on1

| ion formed | atom | proton affinity (kJ/mol) |
| --- | --- | --- |
| CC(=O)Oc1cc(C(C)=O)o[nH+]1 | N | 870 |
| CC(=O)c1cc(OC(C)=[OH+])no1 | O | 825 |
| CC(=O)Oc1cc(C(C)=[OH+])on1 | O | 820 |

## C=C(CF)COC=CP(C)C

| ion formed | atom | proton affinity (kJ/mol) |
| --- | --- | --- |
| C=C(CF)COC=C[PH+](C)C | P | 980 |
| C=C(CF)C[OH+]C=CP(C)C | O | 817 |

## COC1C(N)C1CCO

| ion formed | atom | proton affinity (kJ/mol) |
| --- | --- | --- |
| COC1C([NH3+])C1CCO | N | 976 |

## Nc1cc(Cc2ccccc2)ccn1

| ion formed | atom | proton affinity (kJ/mol) |
| --- | --- | --- |
| Nc1cc(Cc2ccccc2)cc[nH+]1 | N | 973 |
| [NH3+]c1cc(Cc2ccccc2)ccn1 | N | 890 |

## NS(=O)(=O)C1CCc2ccccc21

| ion formed | atom | proton affinity (kJ/mol) |
| --- | --- | --- |
| NS(=O)(=[OH+])C1CCc2ccccc21 | O | 825 |